# Computed enthalpies of homolysis of COc1c[nH]c(C=O)n1 (gas phase, 298.15 K, ±2 kJ/mol)

bond	radicals formed	enthalpy of homolysis (kJ/mol)
C-O	[CH3] (methyl radical) + [O]c1c[nH]c(C=O)n1	262.4
C-O	C[O] (methoxy radical) + O=Cc1n[c]c[nH]1	449.9
C-C	COc1c[nH][c]n1 + [CH]=O (formyl radical)	448.5
C-H	[CH2]Oc1c[nH]c(C=O)n1 + [H] (hydrogen atom)	411.3
C-H	COc1[c][nH]c(C=O)n1 + [H] (hydrogen atom)	507.8
N-H	COC1=C[N]C(C=O)=N1 + [H] (hydrogen atom)	375.4
C-H	COc1c[nH]c([C]=O)n1 + [H] (hydrogen atom)	393.1